**Computed geometry and vibrations (gas phase, Å, at the energy minimum)**

C=C(C)/N=C\C=C/[S@](C)=O, C7H11NOS:

21
C7H11NOS
C -2.1097 -0.7754 1.4635
C -1.6674 0.4721 1.6553
C -1.6732 1.1706 2.9785
N -1.2632 1.2986 0.5889
C -0.2286 1.0171 -0.1075
C 0.7131 -0.0779 0.1367
C 1.6925 -0.4278 -0.7075
S 2.0184 0.3684 -2.2642
C 1.4844 -1.0195 -3.2752
O 3.4916 0.4366 -2.3826
H -2.5112 -1.3456 2.2875
H -2.1227 -1.2172 0.4776
H -0.6629 1.4814 3.2478
H -2.2839 2.0707 2.9211
H -2.0615 0.5198 3.7575
H -0.0062 1.6794 -0.9393
H 0.6048 -0.6202 1.0672
H 2.4149 -1.2028 -0.4733
H 1.6926 -0.7480 -4.3074
H 2.0603 -1.8989 -2.9942
H 0.4178 -1.1813 -3.1306

Harmonic vibrations (cm^-1): 26, 43, 59, 112, 146, 187, 201, 224, 272, 300, 341, 390, 403, 443, 544, 588, 651, 692, 746, 774, 786, 841, 869, 952, 965, 967, 974, 994, 1030, 1068, 1079, 1121, 1212, 1290, 1329, 1352, 1404, 1419, 1443, 1452, 1471, 1482, 1499, 1621, 1672, 1682, 3040, 3042, 3108, 3135, 3144, 3151, 3154, 3155, 3156, 3186, 3251
Zero-point energy: 105.3 kcal/mol
Entropy at 298.15 K (vibrations below 60 cm^-1 counted as 60): 452.4 J/(mol K)
Rotational constants (GHz): 3.176, 0.449, 0.431

C=C(C)/N=C\C=C\[S@](C)=O, C7H11NOS:

21
C7H11NOS
C 2.4622 -0.1433 -0.6353
C 2.0857 -1.1383 0.1732
C 2.7984 -1.5139 1.4339
N 1.0296 -2.0137 -0.1547
C -0.1768 -1.5954 -0.1900
C -0.6607 -0.2584 0.1540
C -1.9482 0.0681 0.0114
S -2.5118 1.6634 0.5429
C -3.0091 2.2299 -1.0921
O -1.3190 2.4468 0.9268
H 1.9288 0.0644 -1.5516
H 3.3338 0.4495 -0.4025
H 3.1334 -2.5491 1.3790
H 3.6545 -0.8656 1.6012
H 2.1240 -1.4348 2.2876
H -0.9348 -2.3193 -0.4830
H 0.0290 0.4815 0.5414
H -2.7066 -0.6140 -0.3575
H -3.7868 1.5752 -1.4819
H -2.1310 2.2284 -1.7340
H -3.3946 3.2387 -0.9690

Harmonic vibrations (cm^-1): 35, 42, 79, 100, 174, 186, 194, 230, 280, 292, 331, 374, 408, 449, 523, 585, 634, 690, 737, 795, 811, 841, 870, 952, 962, 968, 976, 1004, 1030, 1074, 1116, 1140, 1202, 1288, 1297, 1330, 1403, 1416, 1443, 1454, 1472, 1483, 1499, 1631, 1673, 1687, 3039, 3044, 3106, 3108, 3144, 3152, 3157, 3161, 3162, 3187, 3252
Zero-point energy: 105.3 kcal/mol
Entropy at 298.15 K (vibrations below 60 cm^-1 counted as 60): 450.6 J/(mol K)
Rotational constants (GHz): 2.449, 0.492, 0.465

COC(=O)/C(C)=C/CN, C6H11NO2:

20
C6H11NO2
C 0.9319 -0.5431 -3.2372
O 0.8150 -0.3570 -1.8242
C -0.4461 -0.4240 -1.3642
O -1.3956 -0.6165 -2.0865
C -0.5678 -0.2451 0.1085
C -1.9765 -0.3439 0.6111
C 0.5264 -0.0165 0.8500
C 0.5785 0.2209 2.3288
N 0.9763 1.5841 2.6913
H 1.9908 -0.4621 -3.4535
H 0.3708 0.2209 -3.7687
H 0.5547 -1.5218 -3.5217
H -2.3732 -1.3438 0.4400
H -2.0475 -0.1172 1.6702
H -2.6162 0.3428 0.0598
H 1.4766 0.0466 0.3332
H 1.3013 -0.4620 2.7768
H -0.3791 0.0132 2.7991
H 1.9121 1.7760 2.3573
H 0.3678 2.2483 2.2299

Harmonic vibrations (cm^-1): 37, 58, 94, 126, 148, 168, 184, 252, 313, 349, 364, 398, 463, 529, 660, 758, 820, 876, 895, 940, 962, 1050, 1068, 1089, 1095, 1138, 1186, 1204, 1226, 1323, 1355, 1388, 1401, 1435, 1480, 1486, 1488, 1496, 1509, 1510, 1665, 1702, 1768, 3056, 3060, 3065, 3118, 3119, 3146, 3158, 3171, 3178, 3497, 3582
Zero-point energy: 106.7 kcal/mol
Entropy at 298.15 K (vibrations below 60 cm^-1 counted as 60): 429.4 J/(mol K)
Rotational constants (GHz): 2.833, 0.885, 0.711

CC(C)c1c[nH]c(/C=N/c2ccc(NO)cc2)n1, C13H16N4O:

34
C13H16N4O
C 1.0756 -4.0656 4.0062
C 1.7151 -3.3758 2.8093
C 2.1253 -4.3910 1.7445
C 0.8100 -2.3394 2.2214
C -0.4781 -2.0099 2.5764
N -0.8561 -1.0063 1.7251
C 0.1909 -0.7668 0.8983
C 0.1534 0.2438 -0.1365
N -0.9017 0.9461 -0.3071
C -0.8891 1.9613 -1.2845
C 0.2398 2.7341 -1.5725
C 0.1819 3.7256 -2.5385
C -1.0040 3.9653 -3.2334
N -1.0326 5.0441 -4.1479
O -2.0368 4.8644 -5.1397
C -2.1364 3.2118 -2.9420
C -2.0757 2.2284 -1.9634
N 1.2147 -1.5546 1.1690
H 0.1725 -4.5994 3.7048
H 0.8070 -3.3516 4.7848
H 1.7624 -4.7931 4.4367
H 2.6182 -2.8589 3.1462
H 2.8450 -5.1019 2.1505
H 1.2527 -4.9471 1.3985
H 2.5710 -3.8897 0.8882
H -1.1324 -2.3904 3.3387
H -1.7313 -0.5145 1.6809
H 1.0580 0.3422 -0.7371
H 1.1576 2.5778 -1.0225
H 1.0562 4.3307 -2.7430
H -0.1592 5.0879 -4.6574
H -2.5706 5.6568 -5.0487
H -3.0523 3.3940 -3.4813
H -2.9511 1.6414 -1.7240

Harmonic vibrations (cm^-1): 27, 31, 44, 59, 74, 100, 140, 162, 190, 208, 225, 244, 277, 294, 317, 345, 352, 401, 422, 437, 441, 466, 516, 551, 591, 608, 636, 648, 696, 717, 732, 750, 781, 804, 821, 845, 886, 901, 907, 933, 954, 974, 976, 986, 997, 1022, 1027, 1049, 1104, 1108, 1128, 1145, 1185, 1188, 1241, 1265, 1266, 1271, 1310, 1330, 1338, 1347, 1375, 1389, 1397, 1406, 1419, 1439, 1490, 1496, 1499, 1500, 1509, 1517, 1538, 1560, 1593, 1634, 1654, 1677, 3027, 3030, 3034, 3092, 3101, 3106, 3116, 3131, 3170, 3194, 3197, 3228, 3279, 3519, 3656, 3827
Zero-point energy: 175.2 kcal/mol
Entropy at 298.15 K (vibrations below 60 cm^-1 counted as 60): 554.5 J/(mol K)
Rotational constants (GHz): 1.947, 0.118, 0.115